# Calculated deprotonation enthalpies (isolated molecules, 298.15 K, ±0.02 eV)

## N#CCC1C=CC=CC=C1

ion formed: atom, deprotonation enthalpy (eV)
N#C[CH-]C1C=CC=CC=C1: C, 16.006

## NC(=O)CSCC(N)=O

[NH-]C(=O)CSCC(N)=O: N, 14.877
NC(=O)[CH-]SCC(N)=O: C, 15.114

## C#CN1CCC(CO)CC1=O

C#CN1CCC(CO)[CH-]C1=O: C, 15.497
C#CN1CCC(C[O-])CC1=O: O, 15.674
[C-]#CN1CCC(CO)CC1=O: C, 16.156